# Enthalpies of isomers (computed, gas phase, 298.15 K, ±1 kJ/mol)

## C6H12ClN

| isomer | ΔH relative to the lowest isomer listed (kJ/mol) |
| --- | --- |
| N[C@H]1CC[C@H](Cl)CC1 | 0 |
| N[C@H]1CC[C@@H](Cl)CC1 | 2 |

## C9H8FN

| isomer | ΔH relative to the lowest isomer listed (kJ/mol) |
| --- | --- |
| C=C/C=N/c1ccc(F)cc1 | 0 |
| C=C/C=N\c1ccc(F)cc1 | 13 |

## C14H23BrF2N2OS

| isomer | ΔH relative to the lowest isomer listed (kJ/mol) |
| --- | --- |
| CS[C@@H]1CCC[C@H](C(=O)N[C@@]2(Br)NCCC[C@@H]2C(F)F)C1 | 0 |
| CS[C@@H]1CCC[C@@H](C(=O)N[C@@]2(Br)NCCC[C@H]2C(F)F)C1 | 4 |
| CS[C@@H]1CCC[C@@H](C(=O)N[C@]2(Br)NCCC[C@H]2C(F)F)C1 | 23 |

## C9H11N6P

| isomer | ΔH relative to the lowest isomer listed (kJ/mol) |
| --- | --- |
| CP(C)c1cc(/N=C/n2cncn2)cnn1 | 0 |
| CP(C)c1cc(/N=C\n2cncn2)cnn1 | 15 |